# Conformers, computed (gas phase, atoms numbered as in the SMILES, hydrogens last, machine-learned potential, ±0.4 kJ/mol)

## COC(=O)C/C=C/c1cccc(S(C)(=O)=O)c1

| conformer | shape | ΔE (kJ/mol) |
| --- | --- | --- |
| 1 | C1-O2-C3-O4 -1°; O2-C3-C5-C6 171°; C3-C5-C6-C7 -130°; C6-C7-C8-C9 -171°; C11-C12-S13-C14 92° | 0.00 |
| 2 | C1-O2-C3-O4 0°; O2-C3-C5-C6 171°; C3-C5-C6-C7 -130°; C6-C7-C8-C9 171°; C11-C12-S13-C14 90° | 0.12 |
| 3 | C1-O2-C3-O4 0°; O2-C3-C5-C6 172°; C3-C5-C6-C7 -133°; C6-C7-C8-C9 -19°; C11-C12-S13-C14 -88° | 0.15 |
| 4 | C1-O2-C3-O4 0°; O2-C3-C5-C6 62°; C3-C5-C6-C7 114°; C6-C7-C8-C9 179°; C11-C12-S13-C14 -88° | 1.33 |
| 5 | C1-O2-C3-O4 0°; O2-C3-C5-C6 -57°; C3-C5-C6-C7 -118°; C6-C7-C8-C9 -12°; C11-C12-S13-C14 -92° | 2.14 |

## COC(=O)C/C=C\c1cccc(S(C)(=O)=O)c1

| conformer | shape | ΔE (kJ/mol) |
| --- | --- | --- |
| 1 | C1-O2-C3-O4 -5°; O2-C3-C5-C6 162°; C3-C5-C6-C7 97°; C6-C7-C8-C9 140°; C11-C12-S13-C14 104° | 0.00 |
| 2 | C1-O2-C3-O4 5°; O2-C3-C5-C6 42°; C3-C5-C6-C7 37°; C6-C7-C8-C9 -137°; C11-C12-S13-C14 93° | 1.65 |
| 3 | C1-O2-C3-O4 2°; O2-C3-C5-C6 80°; C3-C5-C6-C7 104°; C6-C7-C8-C9 -40°; C11-C12-S13-C14 88° | 2.20 |
| 4 | C1-O2-C3-O4 1°; O2-C3-C5-C6 81°; C3-C5-C6-C7 105°; C6-C7-C8-C9 -40°; C11-C12-S13-C14 -90° | 2.28 |
| 5 | C1-O2-C3-O4 1°; O2-C3-C5-C6 -99°; C3-C5-C6-C7 112°; C6-C7-C8-C9 138°; C11-C12-S13-C14 89° | 3.22 |

## COC(=O)C/C=C/c1cccc(S)c1

| conformer | shape | ΔE (kJ/mol) |
| --- | --- | --- |
| 1 | C1-O2-C3-O4 0°; O2-C3-C5-C6 160°; C3-C5-C6-C7 -131°; C6-C7-C8-C9 168°; C11-C12-S13-H25 -178° | 0.00 |
| 2 | C1-O2-C3-O4 -1°; O2-C3-C5-C6 166°; C3-C5-C6-C7 -132°; C6-C7-C8-C9 159°; C11-C12-S13-H25 -177° | 0.02 |
| 3 | C1-O2-C3-O4 -1°; O2-C3-C5-C6 164°; C3-C5-C6-C7 -130°; C6-C7-C8-C9 -17°; C11-C12-S13-H25 -2° | 0.21 |
| 4 | C1-O2-C3-O4 1°; O2-C3-C5-C6 -164°; C3-C5-C6-C7 130°; C6-C7-C8-C9 -162°; C11-C12-S13-H25 -4° | 0.60 |
| 5 | C1-O2-C3-O4 0°; O2-C3-C5-C6 63°; C3-C5-C6-C7 117°; C6-C7-C8-C9 -164°; C11-C12-S13-H25 -180° | 1.81 |

## COC(=O)C/C=C\c1cccc(SC)c1

| conformer | shape | ΔE (kJ/mol) |
| --- | --- | --- |
| 1 | C1-O2-C3-O4 -1°; O2-C3-C5-C6 147°; C3-C5-C6-C7 104°; C6-C7-C8-C9 136°; C11-C12-S13-C14 -176° | 0.00 |
| 2 | C1-O2-C3-O4 0°; O2-C3-C5-C6 171°; C3-C5-C6-C7 101°; C6-C7-C8-C9 137°; C11-C12-S13-C14 -172° | 0.49 |
| 3 | C1-O2-C3-O4 -6°; O2-C3-C5-C6 -41°; C3-C5-C6-C7 -36°; C6-C7-C8-C9 137°; C11-C12-S13-C14 -89° | 8.63 |
| 4 | C1-O2-C3-O4 6°; O2-C3-C5-C6 41°; C3-C5-C6-C7 35°; C6-C7-C8-C9 -138°; C11-C12-S13-C14 121° | 9.07 |